Isomers (calculated, gas phase, 298.15 K)

C14H25NS (±0.03 eV):

isomer	enthalpy above the lowest of these (eV)
C1CCC[C@]23CCCS[C@H]2CCN[C@H]3CC1	0.084
C1CCN[C@]23CCSC[C@H]2CCC[C@H]3CC1	0.039
C1CC[C@H]2CC[C@@H]3CCCN[C@H]3C[C@H]2SC1	0.000
C1CC[C@H]2CCSC[C@@H]3CNCC[C@@]23CC1	0.400

C10H13NO (±0.02 eV):

isomer	enthalpy above the lowest of these (eV)
N[C@H]1CC[C@@H]1Oc1ccccc1	1.813
C=C[C@](N)(O)Cc1ccccc1	1.169
C#C[C@H]1CCN(C2CC2)C(=O)C1	3.064
CC(C)(C(N)=O)c1ccccc1	0.000
CCc1cccc(NC(C)=O)c1	0.109
C=CC[C@H](N)Oc1ccccc1	1.538
N#CC[C@@H]1C=C[C@H](CCO)C=C1	1.896
CC[C@H](CC=O)c1ccncc1	1.102

C6H6N2OS (±0.02 eV):

isomer	enthalpy above the lowest of these (eV)
O=CCSc1cccnn1	1.146
CCOc1csnc1C#N	0.619
CSc1ncc(C=O)cn1	0.000

C8H7F3N2O (±0.03 eV):

isomer	enthalpy above the lowest of these (eV)
FC(F)(F)N1COCc2ncccc21	0.517
NNc1c(C=O)cccc1C(F)(F)F	1.142
FC(F)(F)Oc1cc2c(cn1)CCN2	0.000
FC(F)(F)O[C@H]1CCc2nccnc21	0.249
CNc1c(C=O)ccnc1C(F)(F)F	0.674
C=C/C=C/c1c[nH]nc1OC(F)(F)F	1.611

C10H12O (±0.02 eV):

isomer	enthalpy above the lowest of these (eV)
CC#C/C(=C\[C@H]1CO1)C1CC1	4.233
CC(C)c1ccccc1C=O	0.189
C1=CC[C@H](c2ccco2)CC1	1.041
O=C1C=CC=C[C@H]1C1CCC1	1.649
CCCC(=O)c1ccccc1	0.000
c1ccc([C@H]2CCCO2)cc1	0.447

C9H14F2N2O3 (±0.011 eV):

isomer	enthalpy above the lowest of these (eV)
C=C[C@]1(N)C[C@@H]([N+](=O)[O-])C[C@@]1(CO)C(F)F	0.028
C=C[C@]1(N)C[C@H]([N+](=O)[O-])C[C@@]1(CO)C(F)F	0.024
C=C[C@]1(N)C[C@H]([N+](=O)[O-])C[C@]1(CO)C(F)F	0.036
C=C[C@]1(N)C[C@@H]([N+](=O)[O-])C[C@]1(CO)C(F)F	0.000